Calculated positions (Å), relaxed molecules. Atoms in the order of the SMILES, hydrogens last

| atom | x (Å) | y (Å) | z (Å) |
| --- | --- | --- | --- |
| C1 | 2.461 | 1.277 | 1.831 |
| S2 | 0.715 | 1.621 | 2.043 |
| O3 | 0.231 | 0.701 | 3.116 |
| C4 | 0.062 | 0.961 | 0.479 |
| C5 | -1.465 | 0.999 | 0.632 |
| O6 | -1.947 | -0.021 | 1.474 |
| C7 | 0.569 | -0.442 | 0.137 |
| C8 | -0.079 | -0.969 | -1.090 |
| C9 | -1.062 | -1.876 | -1.314 |
| C10 | -1.272 | -1.902 | -2.732 |
| C11 | -0.405 | -1.005 | -3.256 |
| O12 | 0.333 | -0.420 | -2.271 |
| H13 | 2.620 | 0.202 | 1.842 |
| H14 | 2.808 | 1.723 | 0.900 |
| H15 | 2.968 | 1.737 | 2.675 |
| H16 | 0.362 | 1.686 | -0.284 |
| H17 | -1.768 | 1.991 | 0.989 |
| H18 | -1.918 | 0.842 | -0.344 |
| H19 | -1.471 | 0.061 | 2.313 |
| H20 | 0.349 | -1.112 | 0.966 |
| H21 | 1.647 | -0.426 | -0.018 |
| H22 | -1.581 | -2.435 | -0.556 |
| H23 | -1.971 | -2.506 | -3.281 |
| H24 | -0.190 | -0.684 | -4.258 |

SMILES: C[S@](=O)[C@H](CO)Cc1ccco1


| atom | x (Å) | y (Å) | z (Å) |
| --- | --- | --- | --- |
| C1 | 3.526 | -1.617 | 3.625 |
| N2 | 2.975 | -0.574 | 2.780 |
| C3 | 2.514 | 0.591 | 3.501 |
| N4 | 2.145 | -1.121 | 1.841 |
| C5 | 1.183 | -0.421 | 1.347 |
| C6 | 0.361 | -0.993 | 0.304 |
| C7 | -0.631 | -0.298 | -0.261 |
| O8 | -1.479 | -0.877 | -1.161 |
| C9 | -2.012 | -0.061 | -2.128 |
| C10 | -1.340 | 1.050 | -2.623 |
| C11 | -1.934 | 1.811 | -3.625 |
| C12 | -3.178 | 1.461 | -4.135 |
| C13 | -3.832 | 0.337 | -3.639 |
| C14 | -3.255 | -0.427 | -2.634 |
| H15 | 3.862 | -2.430 | 2.987 |
| H16 | 2.786 | -2.009 | 4.333 |
| H17 | 4.372 | -1.219 | 4.180 |
| H18 | 3.236 | 0.814 | 4.283 |
| H19 | 1.530 | 0.426 | 3.960 |
| H20 | 2.453 | 1.455 | 2.843 |
| H21 | 0.962 | 0.596 | 1.665 |
| H22 | 0.560 | -2.011 | -0.001 |
| H23 | -0.858 | 0.730 | -0.001 |
| H24 | -0.358 | 1.303 | -2.248 |
| H25 | -1.412 | 2.674 | -4.015 |
| H26 | -3.630 | 2.054 | -4.917 |
| H27 | -4.798 | 0.054 | -4.031 |
| H28 | -3.748 | -1.299 | -2.231 |

SMILES: CN(C)/N=C/C=C/Oc1ccccc1